## Bond dissociation enthalpies of OC=CCl, computed (gas phase, 298.15 K, ±1.6 kJ/mol)

| bond | radicals formed | bond dissociation enthalpy (kJ/mol) |
| --- | --- | --- |
| O-H | [O]C=CCl + [H] | 351.7 |
| C-Cl | [CH]=CO + [Cl] | 409.1 |
| C-O | [OH] + [CH]=CCl | 468.1 |
| C-H | O[C]=CCl + [H] | 471.6 |
| C-H | OC=[C]Cl + [H] | 476.4 |